Reaction enthalpies from bond strengths, computed (gas phase, 298.15 K, bond dissociation enthalpies in kJ/mol, from a machine-learned potential, ±2 kJ/mol)

C=CC(=O)CC1CC1 + Cl → C=CC(=O)C(Cl)C1CC1 + [H][H]
Broken: C-H in C=CC(=O)CC1CC1 364.2, Cl-H in Cl 431.1
Formed: C-Cl in C=CC(=O)C(Cl)C1CC1 295.8, H-H in [H][H] 435.4
ΔH = 795.3 - 731.2 = 64.1 kJ/mol

OCc1cc2cccc(CO)c2[nH]1 + OO → OCc1cccc2cc(C(O)O)[nH]c12 + O
Broken: C-H in OCc1cc2cccc(CO)c2[nH]1 346.1, O-O in OO 209.5
Formed: C-O in OCc1cccc2cc(C(O)O)[nH]c12 361.8, H-O in O 496.4
ΔH = 555.6 - 858.2 = -302.6 kJ/mol